# Reaction enthalpies from bond strengths (calculated, gas phase, 298.15 K, bond dissociation enthalpies in kJ/mol, ±2 kJ/mol)

CCCS + O -> CCCO + S: ΔH 36 kJ/mol
  broken: C-S in CCCS 313, O-H in O 496
  formed: C-O in CCCO 393, S-H in S 380

O=[N+]([O-])Cc1cccs1 + ClCl -> O=[N+]([O-])C(Cl)c1cccs1 + Cl: ΔH -100 kJ/mol
  broken: C-H in O=[N+]([O-])Cc1cccs1 341, Cl-Cl in ClCl 242
  formed: C-Cl in O=[N+]([O-])C(Cl)c1cccs1 252, H-Cl in Cl 431

CN(C)C1(Cl)CCC1 + F -> CN(C)C1(F)CCC1 + Cl: ΔH 12 kJ/mol
  broken: C-Cl in CN(C)C1(Cl)CCC1 355, F-H in F 570
  formed: C-F in CN(C)C1(F)CCC1 482, Cl-H in Cl 431